Tautomeric equilibria (computed, gas phase, 298.15 K, machine-learned potential, ±0.6 kcal/mol)

tautomer A: tautomer B; ΔH (A to B) (kcal/mol); ΔG (A to B) (kcal/mol)
OOC(O)=C1CCCO1: O=C(OO)C1CCCO1; -21.4; -20.7
C=CC=C(O)N(C)CO: C=CCC(=O)N(C)CO; -18.2; -19.1
CC(C)=NC(O)=Nc1ccc(Cl)cc1: C=C(C)NC(=O)Nc1ccc(Cl)cc1; -9.3; -9.1
CC(C)=NC(=O)Nc1ccc(Cl)cc1: C=C(C)NC(=O)Nc1ccc(Cl)cc1; 3.3; 3.8
C=C(C)N=C(O)Nc1ccc(Cl)cc1: C=C(C)NC(=O)Nc1ccc(Cl)cc1; -12.3; -12.5
C=C(C)NC(O)=Nc1ccc(Cl)cc1: C=C(C)NC(=O)Nc1ccc(Cl)cc1; -12.7; -12.6
O=C(OC=[N+]([O-])O)c1cccc(F)c1: O=C(OC[N+](=O)[O-])c1cccc(F)c1; -15.8; -15.2